Conformers (computed, isolated molecules, atoms numbered as in the SMILES, hydrogens last, ±0.004 eV)

**C[C@@H]1CCC[C@@H]1/C(NO)=C(\S)c1cccc2c(F)cnnc12**

conformer: shape | ΔE (eV)
- 1: C5-C6-C7-N8 -25°; C6-C7-N8-O9 81°; C7-N8-O9-H35 -123°; C7-C10-S11-H36 125°; C7-C10-C12-C13 61° | 0.000
- 2: C5-C6-C7-N8 -10°; C6-C7-N8-O9 -76°; C7-N8-O9-H35 129°; C7-C10-S11-H36 -131°; C7-C10-C12-C13 -59° | 0.040
- 3: C5-C6-C7-N8 -27°; C6-C7-N8-O9 164°; C7-N8-O9-H35 110°; C7-C10-S11-H36 115°; C7-C10-C12-C13 121° | 0.076
- 4: C5-C6-C7-N8 -28°; C6-C7-N8-O9 73°; C7-N8-O9-H35 116°; C7-C10-S11-H36 173°; C7-C10-C12-C13 110° | 0.116
- 5: C5-C6-C7-N8 -26°; C6-C7-N8-O9 86°; C7-N8-O9-H35 -125°; C7-C10-S11-H36 21°; C7-C10-C12-C13 80° | 0.122

**C[C@@H]1CCC[C@H]1/C(NO)=C(\S)c1cccc2c(F)cnnc12**

- 1: C5-C6-C7-N8 33°; C6-C7-N8-O9 62°; C7-N8-O9-H35 58°; C7-C10-S11-H36 140°; C7-C10-C12-C13 -121°; hydrogen bond O9-H···N21 2.13 Å | 0.000
- 2: C5-C6-C7-N8 65°; C6-C7-N8-O9 -133°; C7-N8-O9-H35 -116°; C7-C10-S11-H36 121°; C7-C10-C12-C13 64° | 0.024
- 3: C5-C6-C7-N8 47°; C6-C7-N8-O9 132°; C7-N8-O9-H35 116°; C7-C10-S11-H36 -117°; C7-C10-C12-C13 -66° | 0.029
- 4: C5-C6-C7-N8 81°; C6-C7-N8-O9 -50°; C7-N8-O9-H35 127°; C7-C10-S11-H36 117°; C7-C10-C12-C13 65° | 0.035
- 5: C5-C6-C7-N8 91°; C6-C7-N8-O9 -60°; C7-N8-O9-H35 -83°; C7-C10-S11-H36 167°; C7-C10-C12-C13 120°; hydrogen bond O9-H···N21 2.04 Å | 0.036

**CP(C)n1ncc2c1NCC2**

conformer: shape; ΔE (eV)
- 1: C1-P2-N4-N5 55°; 0.000
- 2: C1-P2-N4-N5 131°; 0.152

**O=C(Cc1cc[nH]n1)c1cccnc1**

conformer: shape | ΔE (eV)
- 1: O1-C2-C3-C4 106°; C2-C3-C4-C5 -59°; O1-C2-C9-C10 1° | 0.000
- 2: O1-C2-C3-C4 -105°; C2-C3-C4-C5 61°; O1-C2-C9-C10 179° | 0.011
- 3: O1-C2-C3-C4 10°; C2-C3-C4-C5 -55°; O1-C2-C9-C10 -3° | 0.067

**CC(=O)Oc1nc2ccc([N+](=O)[O-])cc2[nH]1**

- 1: C1-C2-O4-C5 180°; C2-O4-C5-N6 -179°; C9-C10-N11-O12 -1°; hydrogen bond N16-H···O3 2.01 Å | 0.000
- 2: C1-C2-O4-C5 -21°; C2-O4-C5-N6 -33°; C9-C10-N11-O12 0° | 0.197

**C#CCc1ccc(C(=O)OC)[nH]1**

- 1: C2-C3-C4-C5 -170°; C6-C7-C8-O9 180°; C7-C8-O10-C11 180° | 0.000
- 2: C2-C3-C4-C5 -169°; C6-C7-C8-O9 0°; C7-C8-O10-C11 -180° | 0.045
- 3: C2-C3-C4-C5 -2°; C6-C7-C8-O9 180°; C7-C8-O10-C11 -180° | 0.045